Geometry, computed (gas phase, Å, at the energy minimum)

**CC(=O)NC[C@@](N)(C#N)N(C)C, C7H14N4O**

Rotational constants (GHz): 1.674, 0.564, 0.518

26
CC(=O)NC[C@@](N)(C#N)N(C)C C7H14N4O
C 3.9098 0.5415 0.6344
C 2.5233 0.9137 0.1748
O 2.3290 1.6377 -0.7857
N 1.5013 0.3911 0.9095
C 0.1229 0.7154 0.6390
C -0.5561 -0.3462 -0.2588
N 0.1842 -0.6049 -1.4780
C -0.5861 -1.6190 0.5326
N -0.6448 -2.5534 1.2127
N -1.8929 0.0904 -0.6227
C -2.6069 -0.9074 -1.4174
C -2.7163 0.4886 0.5125
H 3.9111 -0.1962 1.4338
H 4.4664 0.1566 -0.2162
H 4.4108 1.4437 0.9794
H 1.7180 -0.1959 1.6942
H -0.3990 0.8130 1.5874
H 0.0909 1.6628 0.1035
H 1.0619 -1.0566 -1.2571
H 0.4110 0.2879 -1.9022
H -1.9906 -1.2201 -2.2517
H -2.8768 -1.7895 -0.8211
H -3.5197 -0.4521 -1.7943
H -2.8195 -0.3099 1.2609
H -2.3237 1.3805 0.9924
H -3.7083 0.7282 0.1383

**CC(=O)NC[C@@](N)(C#N)OC(F)(F)F, C6H8F3N3O2**

Rotational constants (GHz): 1.452, 0.378, 0.343

22
CC(=O)NC[C@@](N)(C#N)OC(F)(F)F C6H8F3N3O2
C -0.8641 -1.4007 -3.1665
C -0.0292 -1.0835 -1.9562
O 1.1479 -0.7675 -2.0403
N -0.6589 -1.1830 -0.7547
C 0.0395 -0.9989 0.4904
C 0.0858 0.4667 0.9416
N 0.9554 1.2301 0.1360
C -1.2977 1.0042 0.9659
N -2.3950 1.3653 0.9190
O 0.5235 0.3429 2.3227
C 1.0464 1.4300 2.9275
F 0.8994 1.2765 4.2340
F 0.4301 2.5596 2.5656
F 2.3407 1.5825 2.6809
H -0.4652 -2.3014 -3.6284
H -0.7637 -0.5876 -3.8800
H -1.9145 -1.5540 -2.9322
H -1.6433 -1.3764 -0.7353
H -0.4412 -1.5825 1.2702
H 1.0704 -1.3291 0.3777
H 1.2795 0.7365 -0.6858
H 0.6542 2.1705 -0.0523

**CC(=O)NC[C@@](N)(C#N)c1ccc(Cl)cc1, C11H12ClN3O**

Rotational constants (GHz): 1.296, 0.201, 0.190

28
CC(=O)NC[C@@](N)(C#N)c1ccc(Cl)cc1 C11H12ClN3O
C 1.2548 2.7468 -3.3773
C 1.4316 1.6916 -2.3174
O 2.4781 1.5451 -1.7061
N 0.3348 0.9270 -2.0683
C 0.2976 -0.1040 -1.0580
C -0.0107 0.4040 0.3754
N 1.1988 0.9790 0.9362
C -1.1038 1.4002 0.2547
N -1.9375 2.1923 0.1247
C -0.4841 -0.7805 1.2123
C 0.4625 -1.5875 1.8393
C 0.0708 -2.7235 2.5372
C -1.2769 -3.0480 2.6053
Cl -1.7715 -4.4588 3.4767
C -2.2357 -2.2553 1.9903
C -1.8324 -1.1231 1.2928
H 0.9763 3.6810 -2.8914
H 2.2045 2.8946 -3.8812
H 0.4858 2.4884 -4.1015
H -0.5254 1.1743 -2.5234
H -0.4630 -0.8283 -1.3402
H 1.2662 -0.6003 -1.0178
H 1.7420 1.4620 0.2300
H 0.9948 1.6006 1.7056
H 1.5048 -1.3103 1.7870
H 0.8004 -3.3504 3.0276
H -3.2803 -2.5183 2.0621
H -2.5824 -0.4986 0.8252

**CC(=O)NC[C@@](N)([SiH3])C#N, C5H11N3OSi**

Rotational constants (GHz): 1.601, 0.832, 0.719

21
CC(=O)NC[C@@](N)([SiH3])C#N C5H11N3OSi
C -2.4927 -1.7638 0.8150
C -1.0830 -1.4933 0.3629
O -0.6044 -2.0095 -0.6338
N -0.3634 -0.6294 1.1283
C 0.9791 -0.2564 0.7592
C 1.0462 0.9461 -0.2027
N 2.4585 1.2932 -0.3677
Si 0.3807 0.5555 -1.9577
C 0.2493 2.0385 0.3827
N -0.3782 2.8888 0.8582
H -3.1718 -1.4349 0.0315
H -2.6173 -2.8370 0.9354
H -2.7465 -1.2618 1.7456
H -0.8230 -0.1323 1.8694
H 1.4605 -1.1066 0.2825
H 1.5311 -0.0048 1.6666
H 2.5704 2.0586 -1.0198
H 2.8603 1.5902 0.5142
H 1.0827 -0.6177 -2.4878
H -1.0820 0.4179 -1.9433
H 0.7432 1.7589 -2.7388